## Enthalpies of isomers, computed (isolated molecules, 298.15 K)

### C12H12O3 (±1 kJ/mol)

isomer,enthalpy above the lowest of these (kJ/mol)
C=C(C=O)CO/C=C/Oc1ccccc1,0.5
C=C(C=O)CO/C=C\Oc1ccccc1,0.0

### C6H7NO3S (±2 kJ/mol)

isomer,enthalpy above the lowest of these (kJ/mol)
C=C[C@@H](C=O)S/C=C\[N+](=O)[O-],320.1
O=[N+]([O-])C[C@@H](O)c1cccs1,184.5
CS(=O)(=O)CC(=C=O)CC#N,51.9
CS(=O)(=O)C(=C=O)CCC#N,40.6
C[S@@](=O)[C@H]1COC(=O)[C@@H]1C#N,0.0

### C8H16N2O2S (±1 kJ/mol)

isomer,enthalpy above the lowest of these (kJ/mol)
CN(C)[C@@H]1C[C@@H](S)[C@H](C(N)=O)CO1,9.7
CN(C)[C@@H]1C[C@@H](S)[C@@H](C(N)=O)CO1,7.9
CN(C)[C@@H]1C[C@H](S)[C@H](C(N)=O)CO1,6.0
CN(C)[C@@H]1C[C@H](S)[C@@H](C(N)=O)CO1,0.0

### C13H24ClN3O3 (±1.3 kJ/mol)

isomer,enthalpy above the lowest of these (kJ/mol)
CNN[C@@]12C[C@@H](Cl)CC[C@H]1[C@@](O)(C(C)=O)CN[C@H]2OC,18.3
CNN[C@@]12C[C@@H](Cl)CC[C@@H]1[C@@](O)(C(C)=O)CN[C@@H]2OC,0.7
CNN[C@@]12C[C@@H](Cl)CC[C@@H]1[C@@](O)(C(C)=O)CN[C@H]2OC,0.2
CNN[C@@]12C[C@@H](Cl)CC[C@H]1[C@@](O)(C(C)=O)CN[C@@H]2OC,0.0

### C6H15NSi (±0.8 kJ/mol)

isomer,enthalpy above the lowest of these (kJ/mol)
C/N=C(/C)[Si](C)(C)C,4.7
C/N=C(\C)[Si](C)(C)C,0.0

### C10H14N2O6 (±1.2 kJ/mol)

isomer,enthalpy above the lowest of these (kJ/mol)
COC(=O)[C@@]1(NC(C)=O)C[C@]1(C(=O)O)N(C)C=O,3.4
COC(=O)[C@@]1(NC(C)=O)C[C@@]1(C(=O)O)N(C)C=O,0.0

### C10H22O2Si2 (±3 kJ/mol)

isomer,enthalpy above the lowest of these (kJ/mol)
C[Si](C)(C)C(=O)CCC(=O)[Si](C)(C)C,102.7
C[Si](C)(C)CC(=O)C(=O)C[Si](C)(C)C,21.5
C[Si](C)(C)[C@@H]1COC(=O)[C@H]1[Si](C)(C)C,0.0

### C9H15NO2S (±1 kJ/mol)

isomer,enthalpy above the lowest of these (kJ/mol)
C=C[C@H](C[C@H](C=C)C(N)=O)[S@@](C)=O,6.6
C=C[C@H](C[C@H](C=C)C(N)=O)[S@](C)=O,5.9
C=C[C@@H](C[C@H](C=C)[S@](C)=O)C(N)=O,3.8
C=C[C@@H](C[C@H](C=C)[S@@](C)=O)C(N)=O,0.0